Tautomers (computed, isolated molecules, 298.15 K, ±0.4 to 1 kcal/mol):

{"tautomer_a": "CNCC(C)(C)C(O)C(=O)COB(O)n1nnnc1Cl", "tautomer_b": "CNCC(C)(C)C(O)C(O)=COB(O)n1nnnc1Cl", "delta_h_a_to_b_kcal_per_mol": 16.6, "delta_g_a_to_b_kcal_per_mol": 15.1}
{"tautomer_a": "CNCC(C)(C)C(O)C(=O)COB(O)n1nnnc1Cl", "tautomer_b": "CNCC(C)(C)C(=O)C(O)COB(O)n1nnnc1Cl", "delta_h_a_to_b_kcal_per_mol": 10.2, "delta_g_a_to_b_kcal_per_mol": 8.7}
{"tautomer_a": "CNCC(C)(C)C(O)C(=O)COB(O)n1nnnc1Cl", "tautomer_b": "CNCC(C)(C)C(O)=C(O)COB(O)n1nnnc1Cl", "delta_h_a_to_b_kcal_per_mol": 18.0, "delta_g_a_to_b_kcal_per_mol": 17.4}
{"tautomer_a": "CNCN(CCCc1ncc2c(n1)CCC2)c1nnc(C(C)C)[nH]1", "tautomer_b": "CNCN(CCC=C1N=CC2=C(CCC2)N1)c1nc(C(C)C)n[nH]1", "delta_h_a_to_b_kcal_per_mol": 20.2, "delta_g_a_to_b_kcal_per_mol": 19.3}
{"tautomer_a": "CNCN(CCCc1ncc2c(n1)CCC2)c1nnc(C(C)C)[nH]1", "tautomer_b": "CNCN(CCCc1ncc2c(n1)CCC2)c1n[nH]c(C(C)C)n1", "delta_h_a_to_b_kcal_per_mol": 1.0, "delta_g_a_to_b_kcal_per_mol": 0.2}
{"tautomer_a": "CNCN(CCCc1ncc2c(n1)CCC2)c1nnc(C(C)C)[nH]1", "tautomer_b": "CNCN(CCCc1ncc2c(n1)CCC2)C1=NC(=C(C)C)NN1", "delta_h_a_to_b_kcal_per_mol": 24.7, "delta_g_a_to_b_kcal_per_mol": 24.2}
{"tautomer_a": "CNCN(CCCc1ncc2c(n1)CCC2)c1nnc(C(C)C)[nH]1", "tautomer_b": "CNCN(CCC=C1N=CC2=C(CCC2)N1)c1nnc(C(C)C)[nH]1", "delta_h_a_to_b_kcal_per_mol": 27.2, "delta_g_a_to_b_kcal_per_mol": 27.0}
{"tautomer_a": "CNCN(c1ccc(OC(F)(F)F)cc1O)C(C(F)F)N(C)C", "tautomer_b": "CNCN(C1C=CC(OC(F)(F)F)=CC1=O)C(C(F)F)N(C)C", "delta_h_a_to_b_kcal_per_mol": 21.2, "delta_g_a_to_b_kcal_per_mol": 21.3}
{"tautomer_a": "CNCN(c1nc(O)n[nH]1)c1ncc(S(C)(=O)=O)o1", "tautomer_b": "CNCN(c1n[nH]c(O)n1)c1ncc(S(C)(=O)=O)o1", "delta_h_a_to_b_kcal_per_mol": 4.2, "delta_g_a_to_b_kcal_per_mol": 3.8}
{"tautomer_a": "CNCN(c1nc(O)n[nH]1)c1ncc(S(C)(=O)=O)o1", "tautomer_b": "CNCN(c1nc(=O)[nH][nH]1)c1ncc(S(C)(=O)=O)o1", "delta_h_a_to_b_kcal_per_mol": 4.4, "delta_g_a_to_b_kcal_per_mol": 4.6}
{"tautomer_a": "CNCN(c1nc(O)n[nH]1)c1ncc(S(C)(=O)=O)o1", "tautomer_b": "CNCN(c1nnc(O)[nH]1)c1ncc(S(C)(=O)=O)o1", "delta_h_a_to_b_kcal_per_mol": 6.6, "delta_g_a_to_b_kcal_per_mol": 6.4}
{"tautomer_a": "CNCN(c1nc(O)n[nH]1)c1ncc(S(C)(=O)=O)o1", "tautomer_b": "CNCN(c1n[nH]c(=O)[nH]1)c1ncc(S(C)(=O)=O)o1", "delta_h_a_to_b_kcal_per_mol": -4.8, "delta_g_a_to_b_kcal_per_mol": -5.3}
{"tautomer_a": "CNCOC1CSCCC([N+](=O)[O-])C1", "tautomer_b": "CNCOC1CSCCC(=[N+]([O-])O)C1", "delta_h_a_to_b_kcal_per_mol": 8.2, "delta_g_a_to_b_kcal_per_mol": 7.6}
{"tautomer_a": "CNCOc1ccccc1CC(=O)NC=NO", "tautomer_b": "CNCOc1ccccc1C=C(O)NCN=O", "delta_h_a_to_b_kcal_per_mol": 38.9, "delta_g_a_to_b_kcal_per_mol": 39.4}
{"tautomer_a": "CNCOc1ccccc1CC(=O)NC=NO", "tautomer_b": "CNCOc1ccccc1C=C(O)NC=NO", "delta_h_a_to_b_kcal_per_mol": 21.9, "delta_g_a_to_b_kcal_per_mol": 22.4}
{"tautomer_a": "CNCOc1ccccc1CC(=O)NC=NO", "tautomer_b": "CNCOc1ccccc1CC(=O)NCN=O", "delta_h_a_to_b_kcal_per_mol": 21.9, "delta_g_a_to_b_kcal_per_mol": 21.4}
{"tautomer_a": "CNCOc1ccccc1CC(=O)NC=NO", "tautomer_b": "CNCOc1ccccc1CC(O)=NC=NO", "delta_h_a_to_b_kcal_per_mol": 17.0, "delta_g_a_to_b_kcal_per_mol": 17.2}
{"tautomer_a": "CNCOc1cn[nH]n1", "tautomer_b": "CNCOc1cnn[nH]1", "delta_h_a_to_b_kcal_per_mol": 6.8, "delta_g_a_to_b_kcal_per_mol": 6.7}
{"tautomer_a": "CNCOc1cn[nH]n1", "tautomer_b": "CNCOc1c[nH]nn1", "delta_h_a_to_b_kcal_per_mol": 3.7, "delta_g_a_to_b_kcal_per_mol": 3.8}
{"tautomer_a": "CNCSc1cnoc1N", "tautomer_b": "CNCSc1c[nH]oc1=N", "delta_h_a_to_b_kcal_per_mol": 19.7, "delta_g_a_to_b_kcal_per_mol": 19.1}
{"tautomer_a": "CNCSc1cnoc1N", "tautomer_b": "CNCSC1C=NOC1=N", "delta_h_a_to_b_kcal_per_mol": 14.2, "delta_g_a_to_b_kcal_per_mol": 13.6}
{"tautomer_a": "CNC[Si](C)(C)C(F)(F)C(=NO)C1CSCO1", "tautomer_b": "CNC[Si](C)(C)C(F)(F)C(N=O)C1CSCO1", "delta_h_a_to_b_kcal_per_mol": 15.2, "delta_g_a_to_b_kcal_per_mol": 14.9}
{"tautomer_a": "CNC[Si](C)(CC=O)n1ncc(OC2(N)CCCC(C=O)CS2)n1", "tautomer_b": "CNC[Si](C)(C=CO)n1ncc(OC2(N)CCCC(=CO)CS2)n1", "delta_h_a_to_b_kcal_per_mol": 15.7, "delta_g_a_to_b_kcal_per_mol": 16.2}
{"tautomer_a": "CNC[Si](C)(CC=O)n1ncc(OC2(N)CCCC(C=O)CS2)n1", "tautomer_b": "CNC[Si](C)(CC=O)n1ncc(OC2(N)CCCC(=CO)CS2)n1", "delta_h_a_to_b_kcal_per_mol": 10.0, "delta_g_a_to_b_kcal_per_mol": 9.4}
{"tautomer_a": "CNC[Si](C)(CC=O)n1ncc(OC2(N)CCCC(C=O)CS2)n1", "tautomer_b": "CNC[Si](C)(C=CO)n1ncc(OC2(N)CCCC(C=O)CS2)n1", "delta_h_a_to_b_kcal_per_mol": 10.7, "delta_g_a_to_b_kcal_per_mol": 10.9}
{"tautomer_a": "CNCc1cc(N)c(C=NO)c(C)c1N(C)C(C)(N)OC", "tautomer_b": "CNCC1CC(=N)C(=CN=O)C(C)=C1N(C)C(C)(N)OC", "delta_h_a_to_b_kcal_per_mol": 43.0, "delta_g_a_to_b_kcal_per_mol": 44.1}
{"tautomer_a": "CNCc1cc(N)c(C=NO)c(C)c1N(C)C(C)(N)OC", "tautomer_b": "CNCC1C=C(N)C(=CN=O)C(C)=C1N(C)C(C)(N)OC", "delta_h_a_to_b_kcal_per_mol": 38.6, "delta_g_a_to_b_kcal_per_mol": 38.4}
{"tautomer_a": "CNCc1cc(N)c(C=NO)c(C)c1N(C)C(C)(N)OC", "tautomer_b": "CNCC1=C(N(C)C(C)(N)OC)C(C)=C(CN=O)C(=N)C1", "delta_h_a_to_b_kcal_per_mol": 42.3, "delta_g_a_to_b_kcal_per_mol": 40.4}
{"tautomer_a": "CNCc1cc(N)c(C=NO)c(C)c1N(C)C(C)(N)OC", "tautomer_b": "CNCC1=C(N(C)C(C)(N)OC)C(C)=C(C=NO)C(=N)C1", "delta_h_a_to_b_kcal_per_mol": 25.9, "delta_g_a_to_b_kcal_per_mol": 24.7}
{"tautomer_a": "CNCc1nnc(S)[nH]1", "tautomer_b": "CNCc1nc(S)n[nH]1", "delta_h_a_to_b_kcal_per_mol": -6.0, "delta_g_a_to_b_kcal_per_mol": -5.6}
{"tautomer_a": "CNCc1nnc(S)[nH]1", "tautomer_b": "CNCc1n[nH]c(S)n1", "delta_h_a_to_b_kcal_per_mol": -4.0, "delta_g_a_to_b_kcal_per_mol": -4.2}
{"tautomer_a": "CNCc1nnc(S)[nH]1", "tautomer_b": "CNCc1n[nH]c(=S)[nH]1", "delta_h_a_to_b_kcal_per_mol": -9.6, "delta_g_a_to_b_kcal_per_mol": -8.8}
{"tautomer_a": "CNCc1nnc(S)[nH]1", "tautomer_b": "CNCc1nc(=S)[nH][nH]1", "delta_h_a_to_b_kcal_per_mol": 8.6, "delta_g_a_to_b_kcal_per_mol": 9.5}